Calculated proton affinities of NNC1CCCNCC1 (gas phase, 298.15 K, from a machine-learned potential, ±2 kJ/mol)

ion formed        atom  proton affinity (kJ/mol)
N[NH2+]C1CCCNCC1  N     989
NNC1CCC[NH2+]CC1  N     986